Electron affinities of radicals (computed, gas phase, 298.15 K, from a machine-learned potential, ±0.6 kcal/mol):

| radical | anion | electron affinity (kcal/mol) |
| --- | --- | --- |
| CCCNC(=O)[C](CN)CC(N)=O | CCCNC(=O)[C-](CN)CC(N)=O | 43.1 |
| CCCNC(=O)C([CH]C(N)=O)CN | CCCNC(=O)C([CH-]C(N)=O)CN | 51.6 |
| CCC[N]C(=O)C(CN)CC(N)=O | CCC[N-]C(=O)C(CN)CC(N)=O | 75.4 |
| CCCNC(=O)C(CN)CC([NH])=O | CCCNC(=O)C(CN)CC([NH-])=O | 79.4 |